**Vibrations, calculated (isolated molecules, harmonic)**

**FC(F)c1nn[nH]n1, C2H2F2N4**

Harmonic vibrations (cm^-1): 30, 151, 214, 385, 453, 595, 632, 742, 793, 834, 1041, 1062, 1122, 1131, 1146, 1199, 1267, 1316, 1388, 1420, 1514, 1562, 3126, 3651
Zero-point energy: 160 kJ/mol
Entropy at 298.15 K (vibrations below 60 cm^-1 counted as 60): 339.2 J/(mol K)
Rotational constants (GHz): 5.138, 1.407, 1.376

**CN(C)/C=C/C=N\c1ccc(N)cc1, C11H15N3**

Harmonic vibrations (cm^-1): 14, 41, 51, 98, 117, 165, 179, 203, 220, 233, 256, 327, 348, 355, 402, 415, 421, 472, 506, 564, 572, 653, 668, 694, 732, 783, 823, 834, 842, 862, 883, 942, 950, 962, 995, 1031, 1090, 1092, 1128, 1130, 1140, 1161, 1174, 1185, 1223, 1244, 1293, 1308, 1327, 1348, 1354, 1407, 1434, 1452, 1464, 1475, 1493, 1498, 1517, 1532, 1546, 1629, 1656, 1661, 1672, 1683, 2995, 2998, 3089, 3089, 3094, 3135, 3139, 3154, 3166, 3168, 3189, 3197, 3212, 3553, 3651
Zero-point energy: 645 kJ/mol
Entropy at 298.15 K (vibrations below 60 cm^-1 counted as 60): 497.4 J/(mol K)
Rotational constants (GHz): 1.288, 0.307, 0.271

**CS[C@@H]1[C@@H](SC)C1(NO)OC(=O)[C@@H]1C[C@@](N)(CN(C)C)S[C@@H]1C, C14H27N3O3S3**

Harmonic vibrations (cm^-1): 10, 28, 36, 49, 56, 62, 75, 79, 83, 94, 117, 119, 128, 148, 161, 167, 177, 186, 210, 222, 231, 236, 254, 264, 274, 276, 290, 302, 326, 342, 352, 365, 378, 401, 404, 423, 447, 456, 462, 486, 515, 560, 601, 619, 634, 671, 695, 726, 732, 766, 780, 810, 838, 853, 875, 878, 892, 905, 944, 963, 981, 983, 988, 996, 1012, 1013, 1024, 1035, 1042, 1054, 1058, 1068, 1070, 1078, 1080, 1093, 1125, 1155, 1175, 1187, 1189, 1210, 1229, 1255, 1262, 1284, 1304, 1310, 1322, 1332, 1342, 1358, 1359, 1361, 1366, 1378, 1390, 1404, 1405, 1422, 1443, 1464, 1473, 1475, 1488, 1491, 1493, 1497, 1497, 1499, 1504, 1509, 1514, 1520, 1562, 1651, 1766, 2946, 2951, 3013, 3041, 3046, 3050, 3055, 3066, 3070, 3076, 3083, 3084, 3109, 3124, 3124, 3128, 3134, 3139, 3142, 3143, 3150, 3151, 3159, 3484, 3489, 3575, 3754
Zero-point energy: 1096 kJ/mol
Entropy at 298.15 K (vibrations below 60 cm^-1 counted as 60): 750.6 J/(mol K)
Rotational constants (GHz): 0.371, 0.100, 0.094